Computed vibrations (gas phase, harmonic):

CC[C@]1(C(=O)O/N=C/[C@@]2(N)CCCCS2)CNSC1, C12H21N3O2S2:

Frequencies (harmonic, cm-1): 10, 24, 33, 48, 68, 84, 100, 115, 158, 166, 188, 210, 220, 246, 259, 269, 298, 305, 318, 340, 368, 375, 382, 400, 417, 458, 482, 488, 506, 586, 602, 636, 688, 709, 719, 738, 762, 791, 807, 836, 845, 850, 890, 902, 906, 920, 947, 959, 973, 982, 987, 1012, 1017, 1045, 1054, 1070, 1082, 1109, 1114, 1130, 1143, 1172, 1184, 1201, 1235, 1248, 1258, 1269, 1290, 1301, 1303, 1334, 1336, 1347, 1365, 1379, 1382, 1394, 1409, 1420, 1432, 1473, 1477, 1478, 1488, 1498, 1499, 1504, 1510, 1522, 1654, 1686, 1821, 3030, 3031, 3033, 3036, 3036, 3047, 3077, 3079, 3079, 3085, 3089, 3091, 3104, 3119, 3128, 3132, 3136, 3139, 3505, 3512, 3605
Zero-point energy: 210.3 kcal/mol
Entropy at 298.15 K (vibrations below 60 cm^-1 counted as 60): 610.3 J/(mol K)
Rotational constants (GHz): 0.746, 0.120, 0.114

CC[C@]1(C(=O)O/N=C\[C@@]2(N)CCCCS2)CNSC1, C12H21N3O2S2:

Frequencies (harmonic, cm-1): 17, 32, 40, 50, 68, 91, 106, 138, 151, 172, 201, 210, 216, 251, 266, 266, 280, 308, 323, 346, 376, 377, 382, 407, 445, 456, 500, 522, 535, 598, 620, 636, 690, 711, 718, 737, 764, 796, 806, 844, 855, 861, 887, 894, 905, 910, 930, 942, 962, 980, 993, 1026, 1028, 1055, 1057, 1075, 1084, 1109, 1116, 1122, 1127, 1149, 1184, 1199, 1220, 1229, 1253, 1281, 1285, 1293, 1305, 1338, 1348, 1349, 1360, 1370, 1381, 1392, 1405, 1423, 1427, 1465, 1477, 1480, 1487, 1492, 1496, 1500, 1506, 1510, 1647, 1678, 1826, 3010, 3031, 3036, 3040, 3047, 3056, 3057, 3062, 3073, 3078, 3087, 3097, 3115, 3115, 3116, 3122, 3132, 3156, 3488, 3504, 3592
Zero-point energy: 210.3 kcal/mol
Entropy at 298.15 K (vibrations below 60 cm^-1 counted as 60): 603.4 J/(mol K)
Rotational constants (GHz): 0.697, 0.163, 0.158

CC(=O)C/C=C/C#N, C6H7NO:

Frequencies (harmonic, cm-1): 18, 65, 96, 107, 175, 249, 327, 401, 463, 475, 547, 628, 777, 830, 869, 964, 982, 1008, 1053, 1125, 1188, 1220, 1305, 1330, 1371, 1402, 1452, 1475, 1487, 1698, 1781, 2279, 3024, 3046, 3080, 3116, 3168, 3185, 3196
Zero-point energy: 72.9 kcal/mol
Entropy at 298.15 K (vibrations below 60 cm^-1 counted as 60): 394.6 J/(mol K)
Rotational constants (GHz): 7.484, 0.797, 0.742

CC(=O)C/C=C\C#N, C6H7NO:

Frequencies (harmonic, cm-1): 29, 47, 118, 130, 180, 297, 355, 403, 459, 515, 603, 664, 734, 842, 870, 925, 970, 987, 1045, 1102, 1194, 1213, 1263, 1348, 1400, 1422, 1456, 1475, 1486, 1681, 1780, 2274, 3019, 3045, 3087, 3115, 3168, 3199, 3216
Zero-point energy: 73.1 kcal/mol
Entropy at 298.15 K (vibrations below 60 cm^-1 counted as 60): 389.5 J/(mol K)
Rotational constants (GHz): 4.261, 1.062, 0.902

N#Cc1ccc(CC(=O)O/N=C/CF)cc1, C11H9FN2O2:

Frequencies (harmonic, cm-1): 10, 17, 34, 52, 74, 105, 111, 144, 151, 239, 253, 296, 355, 360, 407, 412, 460, 491, 544, 548, 556, 624, 655, 700, 724, 794, 836, 855, 880, 904, 909, 961, 973, 978, 992, 1032, 1042, 1076, 1111, 1135, 1165, 1200, 1217, 1229, 1256, 1274, 1313, 1329, 1334, 1354, 1420, 1445, 1483, 1510, 1547, 1614, 1660, 1697, 1846, 2282, 3068, 3083, 3137, 3145, 3147, 3187, 3191, 3211, 3212
Zero-point energy: 114.9 kcal/mol
Entropy at 298.15 K (vibrations below 60 cm^-1 counted as 60): 523.5 J/(mol K)
Rotational constants (GHz): 0.998, 0.199, 0.181

C=C[C@H](F)C[C@H](C=C)C(F)F, C8H11F3:

Frequencies (harmonic, cm-1): 32, 77, 79, 83, 91, 140, 214, 222, 292, 322, 349, 354, 431, 466, 518, 559, 674, 695, 746, 848, 892, 948, 952, 958, 990, 1018, 1029, 1046, 1070, 1096, 1123, 1154, 1179, 1206, 1256, 1289, 1311, 1318, 1326, 1352, 1371, 1396, 1409, 1416, 1466, 1472, 1502, 1693, 1698, 3055, 3061, 3073, 3100, 3116, 3143, 3144, 3156, 3161, 3238, 3239
Zero-point energy: 111.0 kcal/mol
Entropy at 298.15 K (vibrations below 60 cm^-1 counted as 60): 455.4 J/(mol K)
Rotational constants (GHz): 1.345, 0.688, 0.587